Calculated geometry and vibrations (isolated molecules, Å, at the energy minimum)

C=CO[C@H](C=C)/C=C/[Si](C)(C)C, C10H18OSi

Harmonic vibrations (cm^-1): 19, 45, 65, 85, 97, 127, 154, 159, 171, 176, 186, 191, 195, 215, 253, 278, 291, 326, 396, 458, 569, 614, 627, 657, 677, 702, 703, 709, 739, 753, 785, 818, 834, 864, 866, 888, 949, 951, 971, 990, 1014, 1020, 1035, 1104, 1131, 1218, 1241, 1287, 1288, 1295, 1314, 1318, 1329, 1357, 1370, 1445, 1450, 1458, 1461, 1462, 1470, 1471, 1479, 1658, 1676, 1696, 3010, 3026, 3026, 3028, 3079, 3108, 3109, 3110, 3112, 3113, 3114, 3137, 3159, 3172, 3182, 3205, 3258, 3279
Zero-point energy: 158.4 kcal/mol
Entropy at 298.15 K (vibrations below 60 cm^-1 counted as 60): 540.0 J/(mol K)
Rotational constants (GHz): 1.159, 0.412, 0.346

30
C10H18OSi
C -2.54 -2.30 -0.11
H 2.27 -1.41 2.10
H -3.55 1.72 -3.14
H -2.98 -3.17 -0.59
C -2.07 -2.35 1.13
H -3.57 -0.10 -2.82
H -2.25 2.07 -1.11
C 2.61 2.31 0.65
H -2.13 -3.28 1.66
H 2.30 2.86 -0.24
C 0.15 0.51 0.56
H -0.11 -0.45 -1.31
H 2.31 -1.34 -1.00
H 2.20 2.83 1.52
C -3.27 0.89 -2.52
H -2.48 0.18 0.52
Si 2.01 0.54 0.59
H 2.18 0.09 3.02
H 3.76 -0.34 -0.91
C -0.58 -0.01 -0.43
H 3.70 2.35 0.72
C 2.59 -0.37 2.12
H 2.37 0.21 -1.85
H -1.60 -1.51 1.62
C -2.09 -0.01 -0.48
C -2.56 1.08 -1.41
C 2.67 -0.31 -0.94
O -2.59 -1.25 -0.96
H -0.40 0.93 1.41
H 3.68 -0.35 2.20

C[S@](=O)COCCCO, C5H12O3S

Harmonic vibrations (cm^-1): 46, 93, 136, 161, 201, 220, 224, 245, 296, 306, 382, 431, 472, 492, 672, 704, 747, 767, 883, 918, 943, 956, 988, 1027, 1061, 1075, 1102, 1119, 1167, 1223, 1291, 1300, 1326, 1340, 1353, 1375, 1411, 1428, 1455, 1465, 1469, 1476, 1481, 1511, 1521, 3013, 3026, 3038, 3043, 3055, 3083, 3090, 3108, 3126, 3148, 3161, 3584
Zero-point energy: 111.1 kcal/mol
Entropy at 298.15 K (vibrations below 60 cm^-1 counted as 60): 420.1 J/(mol K)
Rotational constants (GHz): 2.041, 1.005, 0.819

21
C5H12O3S
H -1.98 -1.67 -1.90
H -2.16 0.69 -2.24
H -1.58 2.35 -0.80
H -0.47 0.28 -2.25
C -1.72 -1.02 -1.06
C -1.09 1.42 -0.53
O -0.67 -1.66 -0.36
H 3.32 -0.17 1.64
O -0.22 -0.32 2.01
H 2.19 -1.47 1.09
H 2.18 1.19 -0.14
C -1.34 0.36 -1.60
H -2.60 -0.93 -0.43
H -1.48 1.10 0.43
H 1.01 -0.13 -0.49
S 1.03 0.48 1.81
C 1.16 0.82 0.02
C 2.38 -0.69 1.83
O 0.29 1.81 -0.40
H -0.64 -1.31 0.54
H 2.39 -1.13 2.83

C=C[C@H](OC(C)=O)S/C=C/C(F)(F)F, C8H9F3O2S

Harmonic vibrations (cm^-1): 14, 25, 53, 62, 69, 78, 99, 113, 173, 188, 215, 243, 282, 339, 386, 399, 424, 456, 554, 568, 568, 602, 629, 655, 673, 790, 813, 853, 887, 916, 957, 963, 966, 1016, 1031, 1045, 1072, 1139, 1162, 1171, 1255, 1273, 1280, 1310, 1322, 1338, 1359, 1412, 1451, 1480, 1487, 1681, 1690, 1817, 3066, 3090, 3142, 3164, 3184, 3185, 3187, 3200, 3260
Zero-point energy: 101.9 kcal/mol
Entropy at 298.15 K (vibrations below 60 cm^-1 counted as 60): 532.6 J/(mol K)
Rotational constants (GHz): 0.940, 0.289, 0.273

23
C8H9F3O2S
H 2.13 0.24 3.03
O 0.14 -0.24 1.54
S -1.00 -1.52 -0.53
H 2.66 -1.46 3.23
H -3.00 0.40 0.57
H -0.33 0.74 -1.11
C -1.14 -0.62 1.05
H 2.78 -0.64 1.66
C 2.19 -0.74 2.56
F -0.18 0.81 -4.74
C -1.61 1.84 1.19
C 0.82 -1.22 2.20
C -2.00 0.60 0.92
F 1.81 0.40 -4.06
H -1.59 -1.36 1.71
C 0.56 0.65 -3.64
H -0.61 2.05 1.53
O 0.36 -2.30 2.42
H -2.29 2.67 1.07
C 0.05 -0.46 -2.79
C -0.37 -0.25 -1.54
H 0.03 -1.43 -3.26
F 0.59 1.83 -3.01

C#Cc1nc(C#N)ccc1C(=O)O, C9H4N2O2

Harmonic vibrations (cm^-1): 9, 68, 117, 124, 150, 212, 233, 330, 333, 398, 425, 476, 489, 519, 574, 597, 629, 655, 672, 682, 701, 739, 741, 818, 871, 944, 1005, 1068, 1155, 1200, 1226, 1269, 1273, 1378, 1398, 1484, 1600, 1626, 1816, 2176, 2290, 3219, 3235, 3462, 3777
Zero-point energy: 68.8 kcal/mol
Entropy at 298.15 K (vibrations below 60 cm^-1 counted as 60): 437.2 J/(mol K)
Rotational constants (GHz): 1.483, 0.567, 0.411

17
C9H4N2O2
C 3.21 -0.89 -0.88
C -0.08 1.46 1.48
C 0.11 2.47 2.49
H -2.48 -0.19 -0.20
N 0.20 3.29 3.30
H -1.78 -2.34 -2.54
O 0.39 -2.19 -1.90
C 2.13 -0.52 -0.50
O -1.78 -1.63 -1.88
N 1.03 0.94 0.96
C -0.50 -1.51 -1.47
C -1.51 0.13 0.13
H 4.15 -1.24 -1.24
C -1.37 1.10 1.10
C -0.37 -0.45 -0.43
C 0.89 -0.01 0.02
H -2.23 1.57 1.56

C=CC1(SC)CCCC1, C8H14S

Harmonic vibrations (cm^-1): 71, 97, 104, 159, 185, 212, 231, 280, 321, 366, 436, 572, 597, 647, 685, 744, 779, 828, 889, 908, 930, 961, 978, 981, 988, 1016, 1022, 1050, 1070, 1127, 1196, 1220, 1227, 1256, 1273, 1313, 1325, 1331, 1346, 1353, 1365, 1454, 1472, 1487, 1493, 1496, 1502, 1521, 1680, 3035, 3041, 3042, 3065, 3074, 3091, 3100, 3109, 3125, 3129, 3142, 3145, 3154, 3239
Zero-point energy: 127.3 kcal/mol
Entropy at 298.15 K (vibrations below 60 cm^-1 counted as 60): 412.4 J/(mol K)
Rotational constants (GHz): 1.739, 1.284, 1.021

23
C8H14S
H 1.44 -0.38 0.94
H 1.96 1.84 -0.99
C -1.70 -0.46 -0.26
C -0.37 0.29 -0.13
H 0.79 -2.39 -0.19
H -2.24 -0.19 -1.17
H -0.04 3.43 1.34
H -2.32 -0.17 0.59
C -1.34 -1.95 -0.19
H -1.29 -2.38 -1.19
H 2.53 0.97 -2.43
H -1.24 2.27 -0.42
C 2.04 0.86 -1.46
C 0.04 -2.02 0.50
C 0.37 -0.57 0.90
S 0.41 0.18 -1.79
C 0.13 2.38 1.16
H 2.64 0.20 -0.84
C -0.53 1.73 0.21
H -2.10 -2.51 0.36
H -0.05 -0.34 1.88
H 0.04 -2.68 1.37
H 0.85 1.88 1.80

CC(C)(C)c1cnc(C(N)=O)cn1, C9H13N3O

Harmonic vibrations (cm^-1): 42, 62, 76, 147, 191, 240, 247, 265, 275, 287, 325, 333, 337, 384, 416, 425, 456, 521, 568, 568, 633, 646, 672, 748, 817, 829, 873, 940, 951, 959, 967, 982, 1045, 1054, 1054, 1097, 1153, 1194, 1203, 1246, 1252, 1318, 1326, 1349, 1395, 1399, 1417, 1429, 1485, 1496, 1497, 1507, 1514, 1515, 1534, 1573, 1603, 1625, 1766, 3030, 3032, 3035, 3104, 3107, 3108, 3113, 3132, 3134, 3209, 3211, 3603, 3750
Zero-point energy: 135.5 kcal/mol
Entropy at 298.15 K (vibrations below 60 cm^-1 counted as 60): 464.0 J/(mol K)
Rotational constants (GHz): 2.145, 0.416, 0.377

26
C9H13N3O
H 1.64 1.47 2.20
H -0.15 2.51 -1.49
H -0.72 -1.68 -2.31
H 0.14 -1.70 5.33
C -0.19 0.36 -1.76
N -0.39 -1.14 1.72
H -2.11 -0.66 -1.95
H -0.56 -2.09 3.77
H -0.91 1.97 -3.00
C 1.00 0.78 1.67
H 1.85 1.04 -2.01
N 0.81 0.98 0.37
H -1.78 1.82 -1.47
N 0.02 -1.51 4.36
C -0.58 -0.95 0.42
H 1.06 0.52 -3.51
C 0.65 -0.46 3.82
H -1.23 -1.65 -0.08
H -1.23 -0.45 -3.46
H 1.62 -0.68 -2.34
C 1.18 0.31 -2.45
C 0.41 -0.28 2.35
C -0.80 1.76 -1.94
O 1.38 0.31 4.43
C 0.01 0.11 -0.28
C -1.12 -0.67 -2.40